# Calculated bond lengths and angles (isolated molecules, atoms numbered as in the SMILES, hydrogens last)

## O=C(Br)CBr

bond	length (Å)
O1=C2	1.182
C2-Br3	1.946
C2-C4	1.505
C4-Br5	1.933

angle	value (degrees)
O1-C2-Br3	121.4
O1-C2-C4	125.6
Br3-C2-C4	112.9
C2-C4-Br5	109.0

## O=C(Br)CC(F)(F)F

bond	length (Å)
O1=C2	1.179
C2-Br3	1.956
C2-C4	1.506
C4-C5	1.511
C5-F6	1.331
C5-F7	1.338
C5-F8	1.331

angle	value (degrees)
O1-C2-Br3	121.4
O1-C2-C4	127.9
Br3-C2-C4	110.7
C2-C4-C5	113.3
C4-C5-F6	112.0
C4-C5-F7	109.3
C4-C5-F8	112.0
F6-C5-F7	107.6
F6-C5-F8	108.2
F7-C5-F8	107.6

## O=C(Br)CCCO

bond	length (Å)
O1=C2	1.182
C2-Br3	1.972
C2-C4	1.501
C4-C5	1.522
C5-C6	1.514
C6-O7	1.423

angle	value (degrees)
O1-C2-Br3	119.9
O1-C2-C4	128.4
Br3-C2-C4	111.7
C2-C4-C5	112.9
C4-C5-C6	112.8
C5-C6-O7	107.3